Bond dissociation enthalpies of CCC1CS1, calculated (isolated molecules, 298.15 K, some bonds left out, ±1.7 kJ/mol):

bond,radicals formed,bond dissociation enthalpy (kJ/mol)
C-C,ethyl radical ([CH2]C) + [CH]1CS1,386.4
C-H,[CH2]CC1CS1 + hydrogen atom ([H]),426.0
C-H,CC[C]1CS1 + hydrogen atom ([H]),419.3
C-H,CCC1[CH]S1 + hydrogen atom ([H]),423.6